Calculated bond dissociation enthalpies (gas phase, 298.15 K, ±1.8 kJ/mol)

CP(C)C(Cl)CN

bond: radicals formed | bond dissociation enthalpy (kJ/mol)
N-H: CP(C)C(Cl)C[NH] + hydrogen atom, [H] | 423
C-H: [CH2]P(C)C(Cl)CN + hydrogen atom, [H] | 412
C-H: CP(C)[C](Cl)CN + hydrogen atom, [H] | 392
C-H: CP(C)C(Cl)[CH]N + hydrogen atom, [H] | 373
C-N: [CH2]C(Cl)P(C)C + amino radical, [NH2] | 361
C-Cl: CP(C)[CH]CN + chlorine atom, [Cl] | 341
C-C: CP(C)[CH]Cl + [CH2]N | 328
C-P: methyl radical, [CH3] + C[P]C(Cl)CN | 314
C-P: C[P]C + NC[CH]Cl | 297

C[SiH2]C

C-H: [CH2][SiH2]C + hydrogen atom, [H] | 424
Si-H: C[SiH]C + hydrogen atom, [H] | 392
C-Si: methyl radical, [CH3] + C[SiH2] | 378

CC(=N)F

C-F: C[C]=N + fluorine atom, [F] | 506
N-H: CC(=[N])F + hydrogen atom, [H] | 423
C-C: methyl radical, [CH3] + N=[C]F | 415
C-H: [CH2]C(=N)F + hydrogen atom, [H] | 400

c1cnc2conc2c1

C-H: [c]1onc2cccnc12 + hydrogen atom, [H] | 500
C-H: [c]1ccnc2conc12 + hydrogen atom, [H] | 477
C-H: [c]1cnc2conc2c1 + hydrogen atom, [H] | 475
C-H: [c]1ccc2nocc2n1 + hydrogen atom, [H] | 448

COCNC(=O)CF

N-H: COC[N]C(=O)CF + hydrogen atom, [H] | 472
C-F: [CH2]C(=O)NCOC + fluorine atom, [F] | 454
C-N: COC[NH] + O=[C]CF | 421
C-N: [CH2]OC + [NH]C(=O)CF | 420
C-H: [CH2]OCNC(=O)CF + hydrogen atom, [H] | 406
C-H: COCNC(=O)[CH]F + hydrogen atom, [H] | 399
C-H: CO[CH]NC(=O)CF + hydrogen atom, [H] | 396
C-C: COCN[C]=O + [CH2]F | 372
C-O: methyl radical, [CH3] + [O]CNC(=O)CF | 354
C-O: methoxy radical, C[O] + [CH2]NC(=O)CF | 345

C=C(C)CS(C)=O

C-H: [CH]=C(C)CS(C)=O + hydrogen atom, [H] | 471
C-H: [CH2]S(=O)CC(=C)C + hydrogen atom, [H] | 424
C-C: C=[C]CS(C)=O + methyl radical, [CH3] | 417
C-C: C=[C]C + [CH2]S(C)=O | 415
C-H: C=C(C)[CH]S(C)=O + hydrogen atom, [H] | 374
C-H: [CH2]C(=C)CS(C)=O + hydrogen atom, [H] | 371
C-S: C=C(C)C[S]=O + methyl radical, [CH3] | 229
C-S: [CH2]C(=C)C + C[S]=O | 174